## Geometry and vibrations of COc1ccc(/C=C/[C@@H](C=O)CF)cc1, C12H13FO2 (computed, isolated molecules, Å, at the energy minimum)

28
COc1ccc(/C=C/[C@@H](C=O)CF)cc1
H -0.7964 1.1800 -1.2849
H -2.6300 -4.6131 -3.4821
C -2.0320 -4.2248 -2.6649
H -2.4632 -4.5431 -1.7145
H 0.2164 2.3358 0.2122
H -0.6125 -3.7201 -0.6658
C -0.7505 0.1100 -1.1383
C 0.6941 3.5416 2.6957
H 1.2368 -0.1488 1.6720
O 2.8310 4.3782 1.1758
C 0.7476 1.7390 0.9463
H 1.9534 1.8070 2.6909
C 0.0055 -1.8083 0.0744
H 0.2006 4.2139 1.9958
C -1.3766 -2.1001 -1.8679
C 2.6953 3.1819 1.2660
H 1.3024 4.1284 3.3808
C 1.5327 2.5114 1.9666
F -0.2828 2.8919 3.4332
C 0.7000 0.4026 0.9058
H -1.0124 -4.6046 -2.7463
C -0.0221 -0.4236 -0.0636
C -1.4163 -0.7100 -2.0250
C -0.6615 -2.6526 -0.8122
O -2.0630 -2.8163 -2.7939
H -1.9764 -0.3008 -2.8534
H 3.4198 2.4897 0.8028
H 0.5604 -2.2452 0.8946

Vibrational wavenumbers, cm⁻¹: 14, 37, 52, 62, 99, 107, 120, 168, 190, 232, 261, 280, 303, 328, 380, 420, 440, 475, 489, 536, 576, 648, 690, 729, 773, 816, 832, 853, 863, 884, 933, 948, 976, 990, 1028, 1036, 1078, 1082, 1128, 1142, 1156, 1183, 1197, 1214, 1228, 1243, 1280, 1287, 1315, 1329, 1336, 1344, 1379, 1410, 1432, 1456, 1480, 1507, 1517, 1518, 1555, 1624, 1661, 1701, 1769, 2942, 3023, 3038, 3074, 3092, 3132, 3137, 3150, 3161, 3176, 3190, 3209, 3222
Zero-point energy: 6.116 eV
Entropy at 298.15 K (vibrations below 60 cm^-1 counted as 60): 517.1 J/(mol K)
Rotational constants (GHz): 1.644, 0.196, 0.191